Calculated proton affinities (gas phase, 298.15 K, ±2 kJ/mol)

OCc1ccccc1-c1ccccc1

{"ion_formed": "[OH2+]Cc1ccccc1-c1ccccc1", "atom": "O", "proton_affinity_kj_per_mol": 839}

OCc1ccccc1Br

{"ion_formed": "[OH2+]Cc1ccccc1Br", "atom": "O", "proton_affinity_kj_per_mol": 811}